## Proton affinities of CC(C)CC(=O)c1cccc(F)c1, computed (isolated molecules, 298.15 K, ±0.6 kcal/mol)

ion formed	atom	proton affinity (kcal/mol)
CC(C)CC(=[OH+])c1cccc(F)c1	O	204.7